# Computed conformers (gas phase, atoms numbered as in the SMILES, hydrogens last, machine-learned potential, ±0.4 kJ/mol)

## CCOCc1ccc(Cl)cc1

conformer: shape | energy above the lowest (kJ/mol)
1: C1-C2-O3-C4 178°; C2-O3-C4-C5 -71°; O3-C4-C5-C6 135° | 0.0
2: C1-C2-O3-C4 179°; C2-O3-C4-C5 178°; O3-C4-C5-C6 147° | 1.9
3: C1-C2-O3-C4 -77°; C2-O3-C4-C5 -69°; O3-C4-C5-C6 -42° | 5.3
4: C1-C2-O3-C4 -77°; C2-O3-C4-C5 -179°; O3-C4-C5-C6 -41° | 7.9
5: C1-C2-O3-C4 -70°; C2-O3-C4-C5 90°; O3-C4-C5-C6 36° | 8.2

## CC(C)COC(=O)OCOc1ccccc1

1: C1-C2-C4-O5 177°; C2-C4-O5-C6 180°; C4-O5-C6-O7 1°; O5-C6-O8-C9 174°; C6-O8-C9-O10 -80° | 0.0
2: C1-C2-C4-O5 63°; C2-C4-O5-C6 -106°; C4-O5-C6-O7 -2°; O5-C6-O8-C9 174°; C6-O8-C9-O10 -82° | 1.8
3: C1-C2-C4-O5 64°; C2-C4-O5-C6 -104°; C4-O5-C6-O7 -2°; O5-C6-O8-C9 175°; C6-O8-C9-O10 -81° | 2.7
4: C1-C2-C4-O5 175°; C2-C4-O5-C6 179°; C4-O5-C6-O7 0°; O5-C6-O8-C9 -180°; C6-O8-C9-O10 -178° | 5.6

## CSCC[C@H](C)CN

1: C1-S2-C3-C4 -57°; S2-C3-C4-C5 -54°; C3-C4-C5-C6 -58°; C4-C5-C7-N8 -60°; C5-C7-N8-H22 81° | 0.0
2: C1-S2-C3-C4 69°; S2-C3-C4-C5 -177°; C3-C4-C5-C6 -67°; C4-C5-C7-N8 -63°; C5-C7-N8-H22 170° | 0.8
3: C1-S2-C3-C4 -177°; S2-C3-C4-C5 -58°; C3-C4-C5-C6 -57°; C4-C5-C7-N8 -61°; C5-C7-N8-H22 -67° | 1.2
4: C1-S2-C3-C4 -176°; S2-C3-C4-C5 -58°; C3-C4-C5-C6 -57°; C4-C5-C7-N8 -62°; C5-C7-N8-H22 62° | 1.6
5: C1-S2-C3-C4 63°; S2-C3-C4-C5 56°; C3-C4-C5-C6 179°; C4-C5-C7-N8 58°; C5-C7-N8-H22 -75° | 1.9